Calculated acidities of CN(C)N1CCC(C2CC2)CC1=O (gas phase, 298.15 K, machine-learned potential, ±0.6 kcal/mol)

ion formed: atom, deprotonation enthalpy (kcal/mol)
CN(C)N1CCC(C2CC2)[CH-]C1=O: C, 371.7